Relaxed molecules, calculated positions (Å). Atoms in no particular order

atom x y z
H1 -1.817 -1.362 2.058
H2 0.963 1.475 0.398
H3 -0.785 -1.932 0.745
H4 -0.648 1.285 -0.349
N5 1.635 -0.809 2.875
C6 0.753 -0.407 2.243
C7 -1.338 -1.071 1.125
H8 2.277 1.360 -1.728
S9 0.821 -0.407 -1.059
H10 -0.887 0.841 1.995
O11 -0.372 -1.010 -1.723
H12 1.790 0.296 -3.072
O13 -2.333 -0.664 0.226
H14 -1.959 -0.791 -0.659
C15 -0.354 0.082 1.418
H16 0.638 1.511 -2.455
C17 1.446 0.831 -2.191
C18 0.170 0.769 0.153

Bonds of each atom but hydrogen, with their lengths:
N5: C6 1.157
C6: N5 1.157, C15 1.465
C7: H1 1.088, H3 1.092, O13 1.401, C15 1.544
S9: O11 1.493, C17 1.790, C18 1.810
O11: S9 1.493
O13: C7 1.401, H14 0.969
C15: C6 1.465, C7 1.544, H10 1.092, C18 1.532
C17: H8 1.088, S9 1.790, H12 1.087, H16 1.089
C18: H2 1.090, H4 1.090, S9 1.810, C15 1.532

Double bond: S9=O11
Triple bond: N5#C6

SMILES: C[S@](=O)C[C@H](C#N)CO

Atoms in the order of the SMILES: C17, S9, O11, C18, C15, C6, N5, C7, O13

atom x y z
H1 -4.199 1.306 -0.481
O2 1.549 -2.339 0.316
C3 0.549 0.970 0.228
H4 1.651 -2.315 -1.744
H5 -3.769 3.011 -0.499
H6 -2.370 0.548 1.905
H7 2.166 0.085 -1.865
H8 0.012 -0.082 2.010
C9 -2.173 1.707 0.112
C10 -1.690 0.895 1.136
H11 3.340 -0.740 -0.840
H12 -4.054 2.186 1.034
C13 -0.348 0.531 1.197
C14 0.073 1.792 -0.792
H15 2.172 -0.920 1.467
C16 0.620 -3.394 0.439
C17 1.395 -1.645 -0.915
H18 2.616 1.438 0.081
C19 -1.267 2.155 -0.849
H20 0.758 2.163 -1.546
C21 2.005 0.547 0.236
H22 -0.405 -3.014 0.422
H23 0.743 -4.116 -0.373
H24 0.809 -3.887 1.388
C25 -3.627 2.076 0.039
H26 0.349 -1.344 -1.031
O27 2.415 0.012 1.477
C28 2.297 -0.431 -0.911
H29 -1.614 2.803 -1.644

Bonds of each atom but hydrogen, with their lengths:
O2: C16 1.411, C17 1.422
C3: C13 1.392, C14 1.394, C21 1.516
C9: C10 1.393, C19 1.395, C25 1.502
C10: H6 1.084, C9 1.393, C13 1.392
C13: C3 1.392, H8 1.080, C10 1.392
C14: C3 1.394, C19 1.389, H20 1.084
C16: O2 1.411, H22 1.093, H23 1.094, H24 1.086
C17: O2 1.422, H4 1.096, H26 1.095, C28 1.512
C19: C9 1.395, C14 1.389, H29 1.083
C21: C3 1.516, H18 1.091, O27 1.412, C28 1.535
C25: H1 1.091, H5 1.088, C9 1.502, H12 1.088
O27: H15 0.963, C21 1.412
C28: H7 1.092, H11 1.090, C17 1.512, C21 1.535

Aromatic bonds: C3:C13, C3:C14, C9:C10, C9:C19, C10:C13, C14:C19

SMILES: COCC[C@H](O)c1ccc(C)cc1

Atoms in the order of the SMILES: C16, O2, C17, C28, C21, O27, C3, C13, C10, C9, C25, C19, C14

atom x y z
C1 -2.878 0.846 -0.203
H2 -0.929 0.395 -0.999
H3 0.703 0.707 2.284
C4 0.440 0.633 1.230
O5 -1.550 -0.345 2.113
H6 2.689 -3.390 0.538
C7 1.649 -1.550 0.889
N8 4.027 -2.757 -1.664
C9 -3.540 3.072 0.153
C10 1.413 -0.238 0.474
H11 4.730 -2.282 -2.205
C12 2.077 0.218 -0.661
H13 -3.345 0.883 -1.192
H14 1.141 -1.929 1.768
H15 -3.377 0.009 1.444
O16 -2.472 2.142 0.169
H17 4.426 -3.509 -1.126
H18 -4.311 2.796 0.870
H19 -3.984 3.131 -0.844
H20 -1.859 -1.018 -0.465
H21 1.913 1.231 -1.006
C22 -1.602 0.015 -0.234
C23 2.957 -0.601 -1.359
C24 3.191 -1.909 -0.935
C25 -0.952 0.064 1.134
C26 2.523 -2.375 0.199
O27 -3.840 0.317 0.653
H28 -3.119 4.038 0.418
H29 3.461 -0.225 -2.240
H30 0.420 1.634 0.796

Bonds of each atom but hydrogen, with their lengths:
C1: H13 1.094, O16 1.408, C22 1.523, O27 1.392
C4: H3 1.089, C10 1.509, C25 1.507, H30 1.091
O5: C25 1.218
C7: C10 1.396, H14 1.084, C26 1.386
N8: H11 1.006, H17 1.007, C24 1.396
C9: O16 1.416, H18 1.088, H19 1.093, H28 1.087
C10: C4 1.509, C7 1.396, C12 1.392
C12: C10 1.392, H21 1.083, C23 1.390
O16: C1 1.408, C9 1.416
C22: C1 1.523, H2 1.087, H20 1.089, C25 1.515
C23: C12 1.390, C24 1.395, H29 1.082
C24: N8 1.396, C23 1.395, C26 1.396
C25: C4 1.507, O5 1.218, C22 1.515
C26: H6 1.083, C7 1.386, C24 1.396
O27: C1 1.392, H15 0.967

Double bond: O5=C25
Aromatic bonds: C7:C10, C7:C26, C10:C12, C12:C23, C23:C24, C24:C26

SMILES: CO[C@H](O)CC(=O)Cc1ccc(N)cc1

Atoms in the order of the SMILES: C9, O16, C1, O27, C22, C25, O5, C4, C10, C7, C26, C24, N8, C23, C12